Geometry and vibrations (computed, gas phase, Å, at the energy minimum):

**N#CCC(=O)/C=C\O, C5H5NO2**

Vibrational wavenumbers, cm⁻¹: 23, 114, 127, 260, 340, 353, 371, 493, 557, 608, 727, 796, 916, 923, 944, 985, 1035, 1130, 1210, 1231, 1296, 1313, 1401, 1445, 1500, 1633, 1692, 2303, 3075, 3122, 3191, 3244, 3282
Zero-point energy: 2.581 eV
Entropy at 298.15 K (vibrations below 60 cm^-1 counted as 60): 364.6 J/(mol K)
Rotational constants (GHz): 4.810, 1.221, 0.980

13
C5H5NO2
C -0.147 -0.112 1.717
H -0.669 1.306 -0.638
O 0.858 -1.524 0.129
C 0.235 -0.470 0.284
H -0.738 -0.937 2.115
H -0.019 0.666 -2.924
C -0.886 1.136 1.870
C 0.230 0.046 -2.073
C -0.125 0.392 -0.807
O 0.895 -1.044 -2.394
N -1.470 2.129 1.965
H 1.063 -1.523 -1.545
H 0.772 -0.066 2.301

**N#CCC(=O)/C=C\S, C5H5NOS**

Vibrational wavenumbers, cm⁻¹: 21, 69, 126, 199, 304, 319, 347, 438, 488, 519, 607, 688, 740, 757, 855, 942, 971, 984, 1014, 1180, 1232, 1245, 1307, 1434, 1450, 1580, 1700, 2300, 2627, 3065, 3131, 3176, 3204
Zero-point energy: 2.419 eV
Entropy at 298.15 K (vibrations below 60 cm^-1 counted as 60): 382.7 J/(mol K)
Rotational constants (GHz): 4.401, 0.845, 0.720

13
C5H5NOS
C 0.071 0.195 -0.851
C -1.755 -1.504 0.625
H -0.808 -0.240 -1.304
C 0.961 0.802 -1.670
N -2.394 -2.242 0.006
H -0.500 -1.057 2.246
O 1.151 0.516 1.240
S 2.450 1.580 -1.303
H 2.386 1.359 0.021
C 0.207 0.087 0.592
H -1.573 0.242 1.749
C -0.935 -0.563 1.380
H 0.741 0.825 -2.730

**N#CC/C=C/C(=O)CCC(=O)O, C8H9NO3**

Vibrational wavenumbers, cm⁻¹: 22, 36, 46, 85, 88, 133, 172, 205, 252, 298, 321, 355, 386, 498, 517, 530, 609, 632, 655, 710, 770, 836, 871, 904, 962, 972, 999, 1014, 1030, 1070, 1125, 1165, 1219, 1242, 1261, 1292, 1325, 1337, 1368, 1406, 1437, 1450, 1462, 1466, 1695, 1762, 1818, 2304, 3045, 3053, 3071, 3090, 3093, 3129, 3174, 3178, 3774
Zero-point energy: 4.384 eV
Entropy at 298.15 K (vibrations below 60 cm^-1 counted as 60): 470.8 J/(mol K)
Rotational constants (GHz): 2.442, 0.352, 0.340

21
C8H9NO3
C -2.429 -0.319 -3.228
H -0.938 0.721 -1.466
H 3.916 -0.586 2.707
C -1.629 -1.233 -1.073
H 1.856 2.224 2.146
O 3.190 0.016 2.918
C -2.421 -1.469 -2.325
H -1.609 -2.048 -0.359
C -0.956 -0.120 -0.783
H -3.452 -1.718 -2.071
H -0.190 2.088 0.782
C -0.198 -0.007 0.492
O 2.933 -0.177 0.702
O -0.192 -0.894 1.321
N -2.420 0.606 -3.920
H 0.865 0.939 2.815
H 1.141 1.493 -0.190
C 1.428 1.243 1.936
C 2.573 0.285 1.753
C 0.551 1.288 0.704
H -2.018 -2.330 -2.861

**N#CC/C=C/C(=O)CCCO, C8H11NO2**

Vibrational wavenumbers, cm⁻¹: 31, 34, 67, 82, 132, 145, 193, 205, 242, 260, 314, 354, 355, 416, 480, 539, 613, 697, 767, 831, 874, 882, 937, 956, 969, 1015, 1025, 1073, 1078, 1099, 1133, 1189, 1241, 1242, 1273, 1290, 1325, 1337, 1368, 1393, 1414, 1450, 1458, 1466, 1475, 1536, 1692, 1758, 2304, 3024, 3031, 3052, 3057, 3074, 3079, 3088, 3110, 3173, 3176, 3863
Zero-point energy: 4.881 eV
Entropy at 298.15 K (vibrations below 60 cm^-1 counted as 60): 464.1 J/(mol K)
Rotational constants (GHz): 2.300, 0.423, 0.390

22
C8H11NO2
H -1.266 -2.054 1.411
O 0.457 -0.298 1.609
H 0.545 1.171 -1.146
C 2.069 1.612 0.322
C -1.338 -2.031 0.330
H 0.533 2.276 1.670
H 2.793 2.073 -0.351
H 0.030 4.090 0.349
H 2.622 1.078 1.095
O 0.598 3.434 -0.057
H -2.061 -4.009 -0.013
H 1.924 3.368 1.541
H -3.317 -2.801 0.110
C 0.372 -0.275 0.397
C -0.566 -1.173 -0.337
C 1.258 2.709 0.978
N -2.399 -2.809 -2.898
C 1.210 0.637 -0.464
C -2.373 -2.896 -1.746
H 1.827 -0.009 -1.096
H -0.599 -1.108 -1.418
C -2.317 -2.985 -0.288

**N#CC/C=C\C(=O)CCF, C7H8FNO**

Vibrational wavenumbers, cm⁻¹: 10, 69, 82, 86, 116, 166, 209, 308, 322, 352, 398, 458, 564, 567, 691, 752, 816, 884, 928, 976, 1012, 1042, 1047, 1079, 1092, 1137, 1229, 1232, 1253, 1314, 1315, 1344, 1431, 1434, 1454, 1472, 1527, 1668, 1741, 2304, 3043, 3074, 3083, 3085, 3108, 3142, 3172, 3191
Zero-point energy: 3.768 eV
Entropy at 298.15 K (vibrations below 60 cm^-1 counted as 60): 431.7 J/(mol K)
Rotational constants (GHz): 6.439, 0.423, 0.400

18
C7H8FNO
H -0.036 2.250 -1.278
H 1.152 1.470 0.921
C 0.576 0.559 0.819
H -1.382 -1.367 1.593
H 0.070 -2.228 1.205
C -0.324 0.890 -2.917
N -0.342 -2.577 4.312
C -0.352 -2.120 3.251
H 0.038 -0.070 -3.275
H 1.397 1.349 -1.716
C 0.016 0.263 -0.517
C -0.353 -1.520 1.917
F 0.004 1.855 -3.859
C 0.313 1.267 -1.602
C 0.413 -0.223 1.894
H -1.408 0.851 -2.836
H 0.865 0.086 2.827
O -0.649 -0.734 -0.738

**N#CC/C=C\C(=O)Cc1ccc(F)cc1, C12H10FNO**

Vibrational wavenumbers, cm⁻¹: 8, 28, 33, 54, 99, 115, 151, 202, 276, 302, 323, 353, 384, 419, 422, 442, 474, 524, 541, 626, 644, 686, 721, 749, 814, 833, 837, 853, 876, 928, 949, 958, 980, 981, 1010, 1036, 1045, 1105, 1129, 1179, 1221, 1228, 1239, 1256, 1269, 1301, 1314, 1321, 1342, 1435, 1446, 1452, 1477, 1552, 1643, 1659, 1668, 1742, 2301, 3056, 3072, 3109, 3122, 3172, 3180, 3182, 3190, 3217, 3218
Zero-point energy: 5.175 eV
Entropy at 298.15 K (vibrations below 60 cm^-1 counted as 60): 496.7 J/(mol K)
Rotational constants (GHz): 1.302, 0.233, 0.221

25
C12H10FNO
F 0.499 3.905 3.051
C 0.648 3.083 2.001
H 2.846 0.890 0.710
C 0.105 -1.590 -0.215
H -2.638 -2.186 -0.926
H -1.556 -2.969 -2.030
H 2.565 2.413 2.659
H -0.556 -3.313 0.752
C -0.200 2.166 -0.028
C 0.954 1.392 -0.167
O -0.903 -0.603 -2.116
C -0.719 -2.637 -0.078
C 1.945 1.482 0.806
C 0.008 -0.596 -1.308
H 0.902 -1.455 0.505
H 2.071 -0.023 -1.320
N -2.928 -5.277 -0.369
C 1.093 0.461 -1.348
C 1.802 2.331 1.900
H 0.994 0.999 -2.289
C -0.361 3.018 1.055
H -1.247 3.625 1.174
C -2.473 -4.253 -0.653
C -1.874 -2.962 -0.989
H -0.979 2.101 -0.777